Reaction thermochemistry (calculated, gas phase, 298.15 K, ±0.8 kcal/mol)

reaction	type	ΔH (kcal/mol)	Gibbs energy of reaction (kcal/mol)	log10 K
NCC(S)Cc1ccc(C(N)=O)cc1 ⇌ N#Cc1ccc(CC(S)CN)cc1 + O	reverse of the addition of water to the C≡N bond	17.4	6.0	-4.4
N#Cc1ccc(CC(S)CN)c([N+](=O)[O-])c1 + O ⇌ N#Cc1ccc(CC(S)CN)cc1 + O[N+](=O)[O-]	reverse of the nitration of the aromatic ring with nitric acid	25.9	23.9	-17.5
N#Cc1ccc(CC(S)(Cl)CN)cc1 + Cl ⇌ N#Cc1ccc(CC(S)CN)cc1 + ClCl	reverse of the chlorination of a saturated carbon	29.6	28.5	-20.9
N#Cc1ccc(CC(S)CN)cc1Cl + Cl ⇌ N#Cc1ccc(CC(S)CN)cc1 + ClCl	reverse of the chlorination of the aromatic ring	27.6	27.0	-19.8